Reaction thermochemistry (computed, isolated molecules, 298.15 K, ±0.03 eV)

| reaction | type | reaction enthalpy (eV) | Gibbs energy of reaction (eV) |
| --- | --- | --- | --- |
| CC(=O)C1NC1Oc1ccccc1 + C#N -> CC(O)(C#N)C1NC1Oc1ccccc1 | addition of hydrogen cyanide to the carbonyl group | -0.421 | 0.105 |
| CC(=O)C1NC1Oc1ccccc1 + [H][H] -> CC(O)C1NC1Oc1ccccc1 | hydrogenation of the C=O bond | -0.586 | -0.190 |
| CC(=O)C1NC1Oc1ccccc1 + ClCl -> CC(=O)C1NC1(Cl)Oc1ccccc1 + Cl | chlorination of a saturated carbon | -1.180 | -1.142 |
| CC(=O)C1NC1Oc1ccccc1 + C -> CC1NC1Oc1ccccc1 + CC=O | exchange of groups with methane | 0.455 | 0.365 |
| CC(=O)C1NC1Oc1ccccc1 + ClCl -> CC(=O)C1NC1Oc1ccccc1Cl + Cl | chlorination of the aromatic ring | -1.172 | -1.138 |
| CC(=O)C1NC1Oc1ccccc1 + O[N+](=O)[O-] -> CC(=O)C1NC1Oc1ccc([N+](=O)[O-])cc1 + O | nitration of the aromatic ring with nitric acid | -1.354 | -1.286 |
| CC(=O)C1NC1Oc1ccccc1 + NO -> CC(=NO)C1NC1Oc1ccccc1 + O | oxime formation | -0.405 | -0.343 |
| CC(=O)C1NC1Oc1ccccc1 + C -> CC + O=CC1NC1Oc1ccccc1 | exchange of groups with methane | 0.481 | 0.453 |
| CP(C)C1C(=O)NC1S + ClCl -> CP(C)C1C(=O)NC1(S)Cl + Cl | chlorination of a saturated carbon | -1.232 | -1.189 |
| CP(C)C1C(=O)NC1S + ClCl -> CP(C)C1(Cl)C(=O)NC1S + Cl | chlorination of a saturated carbon | -1.211 | -1.163 |
| CCc1cc(-c2ccccc2)n[nH]1 + O[N+](=O)[O-] -> CCc1cc(-c2ccccc2[N+](=O)[O-])n[nH]1 + O | nitration of the aromatic ring with nitric acid | -1.139 | -1.071 |
| CCc1cc(-c2ccccc2)n[nH]1 + C -> CC + Cc1cc(-c2ccccc2)n[nH]1 | exchange of groups with methane | 0.097 | 0.041 |
| CCc1cc(-c2ccccc2)n[nH]1 + ClCl -> CC(Cl)c1cc(-c2ccccc2)n[nH]1 + Cl | chlorination of a saturated carbon | -1.294 | -1.247 |
| CCc1cc(-c2ccccc2)n[nH]1 + ClCl -> CCc1cc(-c2ccc(Cl)cc2)n[nH]1 + Cl | chlorination of the aromatic ring | -1.291 | -1.268 |
| CCc1cc(-c2ccccc2)n[nH]1 + O[N+](=O)[O-] -> CCc1cc(-c2cccc([N+](=O)[O-])c2)n[nH]1 + O | nitration of the aromatic ring with nitric acid | -1.372 | -1.304 |
| CCc1cc(-c2ccccc2)n[nH]1 + ClCl -> CCc1cc(-c2cccc(Cl)c2)n[nH]1 + Cl | chlorination of the aromatic ring | -1.293 | -1.269 |
| CCc1cc(-c2ccccc2)n[nH]1 + ClCl -> ClCCc1cc(-c2ccccc2)n[nH]1 + Cl | chlorination of a saturated carbon | -1.260 | -1.211 |